Calculated deprotonation enthalpies (isolated molecules, 298.15 K, from a machine-learned potential, ±0.02 eV)

CC(=O)Nc1ccc2cccc(C(C)C)c2c1:

ion formed	atom	deprotonation enthalpy (eV)
CC(=O)[N-]c1ccc2cccc(C(C)C)c2c1	N	14.946
[CH2-]C(=O)Nc1ccc2cccc(C(C)C)c2c1	C	15.803

C#Cc1ccncc1C(=O)O:

ion formed	atom	deprotonation enthalpy (eV)
C#Cc1ccncc1C(=O)[O-]	O	14.497
[C-]#Cc1ccncc1C(=O)O	C	14.966

C=Cc1cc(Cc2ccccc2)n[nH]1:

ion formed	atom	deprotonation enthalpy (eV)
C=Cc1cc(Cc2ccccc2)n[n-]1	N	14.997

O=CN1CCC([N+](=O)[O-])C1:

ion formed	atom	deprotonation enthalpy (eV)
O=CN1CC[C-]([N+](=O)[O-])C1	C	14.918

C=CC(F)OC(=O)CC(F)F:

ion formed	atom	deprotonation enthalpy (eV)
C=CC(F)OC(=O)[CH-]C(F)F	C	14.946

C#CC1CCCC(C)O1:

ion formed	atom	deprotonation enthalpy (eV)
[C-]#CC1CCCC(C)O1	C	16.199

CC(=O)NCOC(=O)C(N)N:

ion formed	atom	deprotonation enthalpy (eV)
CC(=O)[N-]COC(=O)C(N)N	N	15.039
CC(=O)NCOC(=O)[C-](N)N	C	15.675
CC(=O)NCOC(=O)C([NH-])N	N	15.844
[CH2-]C(=O)NCOC(=O)C(N)N	C	15.925

COC(=O)COC(=O)C(O)C1CC1:

ion formed	atom	deprotonation enthalpy (eV)
COC(=O)[CH-]OC(=O)C(O)C1CC1	C	15.630
COC(=O)COC(=O)[C-](O)C1CC1	C	15.787
COC(=O)COC(=O)C([O-])C1CC1	O	15.895